A distorted molecule, calculated positions (nm) and forces (kJ/mol/nm, ±9). Atoms in the order of the SMILES, hydrogens last

# CC(C)c1ccc([C@H]2CO2)s1

Energy above the relaxed shape: 212.8 kJ/mol

atom,x (nm),y (nm),z (nm),Fx (kJ/mol/nm),Fy (kJ/mol/nm),Fz (kJ/mol/nm)
C1,-0.0541,0.2976,0.0898,-1279,-5469,-1878
C2,0.0408,0.1788,0.1376,-1246,1496,-3639
C3,0.1850,0.2082,0.1066,158,1962,-454
C4,-0.0087,0.0526,0.0754,853,-26,-2759
C5,-0.0436,-0.0628,0.1321,-748,-1554,794
C6,-0.0790,-0.1756,0.0524,2308,5872,-5470
C7,-0.0633,-0.1416,-0.0883,431,1009,2519
C8,-0.0850,-0.2212,-0.2128,623,4169,2388
C9,-0.0174,-0.3402,-0.2342,7893,-2531,1540
O10,-0.1390,-0.3417,-0.1916,-6167,-2901,1701
S11,-0.0051,0.0257,-0.1040,-520,-688,1206
H12,-0.1599,0.2677,0.1086,692,289,77
H13,-0.0352,0.3843,0.1309,1103,4217,2219
H14,-0.0483,0.3069,-0.0188,215,14,22
H15,0.0259,0.1636,0.2361,-285,-223,3379
H16,0.2178,0.3064,0.1541,-257,-1389,-220
H17,0.2008,0.2255,-0.0011,-220,-194,228
H18,0.2449,0.1249,0.1336,813,-477,464
H19,-0.0475,-0.0700,0.2370,-58,-38,1176
H20,-0.1146,-0.2640,0.0696,-1823,-4659,1772
H21,-0.1182,-0.1660,-0.2935,-816,962,-1595
H22,0.0686,-0.3748,-0.1605,-1730,851,-1038
H23,0.0072,-0.3767,-0.3268,61,-692,-2429